Relaxed molecules, calculated positions (Å). Atoms in the order of the SMILES, hydrogens last

atom x y z
C1 0.18 -2.79 -0.51
C2 -0.98 -2.13 -0.54
C3 -1.10 -0.64 -0.55
O4 0.19 -0.06 -0.45
C5 0.33 1.17 -0.99
C6 1.32 1.98 -0.64
C7 2.31 1.63 0.42
F8 1.71 1.34 1.59
F9 3.06 0.56 0.11
F10 3.14 2.65 0.65
C11 -2.02 -0.20 0.59
N12 -1.41 0.42 1.62
O13 -3.21 -0.43 0.51
H14 1.13 -2.26 -0.50
H15 0.20 -3.87 -0.49
H16 -1.92 -2.65 -0.54
H17 -1.58 -0.31 -1.48
H18 -0.40 1.45 -1.74
H19 1.44 2.94 -1.13
H20 -0.42 0.53 1.65
H21 -1.97 0.67 2.41

Bonds of each atom but hydrogen, with their lengths:
C1: C2 1.33, H14 1.09, H15 1.08
C2: C1 1.33, C3 1.49, H16 1.07
C3: C2 1.49, O4 1.42, C11 1.53, H17 1.10
O4: C3 1.42, C5 1.35
C5: O4 1.35, C6 1.33, H18 1.08
C6: C5 1.33, C7 1.49, H19 1.08
C7: C6 1.49, F8 1.35, F9 1.34, F10 1.33
F8: C7 1.35
F9: C7 1.34
F10: C7 1.33
C11: C3 1.53, N12 1.35, O13 1.21
N12: C11 1.35, H20 1.00, H21 1.00
O13: C11 1.21

Double bonds: C1=C2, C5=C6, C11=O13

SMILES: C=C[C@H](O/C=C\C(F)(F)F)C(N)=O

---

atom x y z
C1 2.26 -0.03 -1.82
P2 3.17 0.38 -0.28
C3 3.93 1.98 -0.76
C4 1.81 1.04 0.74
O5 2.24 1.84 1.72
C6 0.49 0.71 0.60
C7 -0.49 1.22 1.53
O8 -0.19 1.96 2.47
C9 -1.96 0.86 1.33
C10 -2.20 -0.44 0.63
C11 -2.06 -1.65 1.32
C12 -2.23 -2.87 0.69
C13 -2.56 -2.88 -0.66
Cl14 -2.77 -4.40 -1.47
C15 -2.72 -1.70 -1.37
C16 -2.54 -0.49 -0.72
H17 1.65 -0.92 -1.68
H18 1.63 0.79 -2.16
H19 3.00 -0.25 -2.59
H20 4.75 1.78 -1.45
H21 3.22 2.65 -1.22
H22 4.34 2.45 0.13
H23 1.43 2.08 2.24
H24 0.18 0.06 -0.20
H25 -2.42 0.88 2.32
H26 -2.40 1.68 0.76
H27 -1.80 -1.63 2.38
H28 -2.11 -3.80 1.22
H29 -2.98 -1.74 -2.42
H30 -2.67 0.43 -1.27

Bonds of each atom but hydrogen, with their lengths:
C1: P2 1.84, H17 1.09, H18 1.09, H19 1.09
P2: C1 1.84, C3 1.84, C4 1.82
C3: P2 1.84, H20 1.09, H21 1.08, H22 1.09
C4: P2 1.82, O5 1.34, C6 1.37
O5: C4 1.34, H23 0.99
C6: C4 1.37, C7 1.44, H24 1.08
C7: C6 1.44, O8 1.23, C9 1.53
O8: C7 1.23
C9: C7 1.53, C10 1.50, H25 1.09, H26 1.09
C10: C9 1.50, C11 1.40, C16 1.39
C11: C10 1.40, C12 1.38, H27 1.09
C12: C11 1.38, C13 1.39, H28 1.08
C13: C12 1.39, Cl14 1.74, C15 1.39
Cl14: C13 1.74
C15: C13 1.39, C16 1.39, H29 1.08
C16: C10 1.39, C15 1.39, H30 1.08

Double bonds: C4=C6, C7=O8
Aromatic bonds: C10:C11, C10:C16, C11:C12, C12:C13, C13:C15, C15:C16

SMILES: CP(C)/C(O)=C/C(=O)Cc1ccc(Cl)cc1

---

atom x y z
C1 3.62 0.17 1.06
O2 2.72 -0.79 0.53
N3 1.39 -0.36 0.82
C4 0.64 -0.48 -0.42
C5 1.13 0.58 -1.40
O6 1.63 1.63 -1.11
O7 0.87 0.20 -2.66
C8 -0.82 -0.28 -0.13
C9 -1.25 0.90 0.49
C10 -2.59 1.10 0.77
C11 -3.49 0.11 0.43
F12 -4.79 0.29 0.71
C13 -3.11 -1.07 -0.18
C14 -1.76 -1.26 -0.46
H15 4.62 -0.19 0.80
H16 3.53 0.22 2.15
H17 3.44 1.15 0.63
H18 1.03 -1.07 1.46
H19 0.79 -1.46 -0.90
H20 1.14 0.93 -3.23
H21 -0.52 1.66 0.74
H22 -2.94 2.00 1.25
H23 -3.85 -1.82 -0.43
H24 -1.43 -2.17 -0.94

Bonds of each atom but hydrogen, with their lengths:
C1: O2 1.42, H15 1.09, H16 1.09, H17 1.09
O2: C1 1.42, N3 1.43
N3: O2 1.43, C4 1.45, H18 1.02
C4: N3 1.45, C5 1.52, C8 1.50, H19 1.10
C5: C4 1.52, O6 1.20, O7 1.34
O6: C5 1.20
O7: C5 1.34, H20 0.96
C8: C4 1.50, C9 1.40, C14 1.40
C9: C8 1.40, C10 1.38, H21 1.08
C10: C9 1.38, C11 1.38, H22 1.08
C11: C10 1.38, F12 1.34, C13 1.38
F12: C11 1.34
C13: C11 1.38, C14 1.39, H23 1.08
C14: C8 1.40, C13 1.39, H24 1.08

Double bond: C5=O6
Aromatic bonds: C8:C9, C8:C14, C9:C10, C10:C11, C11:C13, C13:C14

SMILES: CON[C@H](C(=O)O)c1ccc(F)cc1

---

atom x y z
C1 -2.11 1.53 -0.86
C2 -2.12 0.22 -1.10
C3 -1.99 -0.81 -0.03
S4 -0.48 -1.81 -0.22
C5 0.74 -0.57 0.03
C6 1.86 -0.80 0.72
C7 2.97 0.19 0.84
H8 -2.02 1.91 0.15
H9 -2.21 2.25 -1.66
H10 -2.20 -0.15 -2.11
H11 -2.79 -1.54 -0.09
H12 -2.00 -0.36 0.96
H13 0.57 0.37 -0.47
H14 1.99 -1.76 1.21
H15 2.72 1.13 0.34
H16 3.19 0.40 1.89
H17 3.89 -0.20 0.40

Bonds of each atom but hydrogen, with their lengths:
C1: C2 1.33, H8 1.08, H9 1.08
C2: C1 1.33, C3 1.49, H10 1.08
C3: C2 1.49, S4 1.82, H11 1.08, H12 1.09
S4: C3 1.82, C5 1.76
C5: S4 1.76, C6 1.34, H13 1.08
C6: C5 1.34, C7 1.49, H14 1.09
C7: C6 1.49, H15 1.09, H16 1.09, H17 1.09

Double bonds: C1=C2, C5=C6

SMILES: C=CCS/C=C/C

---

atom x y z
C1 2.41 -0.43 -1.74
C2 1.49 -0.04 -0.85
C3 0.96 -0.91 0.18
C4 0.08 -0.53 1.12
O5 -0.31 0.78 1.23
O6 -1.68 0.78 1.70
C7 -2.49 0.89 0.54
H8 2.77 0.24 -2.50
H9 2.81 -1.43 -1.72
H10 1.10 0.98 -0.88
H11 1.31 -1.93 0.22
H12 -0.33 -1.18 1.88
H13 -2.34 0.04 -0.12
H14 -2.27 1.82 0.01
H15 -3.51 0.90 0.91

Bonds of each atom but hydrogen, with their lengths:
C1: C2 1.34, H8 1.08, H9 1.08
C2: C1 1.34, C3 1.45, H10 1.09
C3: C2 1.45, C4 1.34, H11 1.08
C4: C3 1.34, O5 1.37, H12 1.08
O5: C4 1.37, O6 1.45
O6: O5 1.45, C7 1.42
C7: O6 1.42, H13 1.09, H14 1.09, H15 1.09

Double bonds: C1=C2, C3=C4

SMILES: C=C/C=C\OOC

---

atom x y z
C1 -1.52 4.74 -0.08
C2 -1.28 3.41 0.46
C3 -1.08 2.30 0.90
C4 -0.86 1.01 1.45
C5 -0.44 -0.05 0.72
C6 -0.23 -1.36 1.31
C7 0.18 -2.45 0.65
C8 0.51 -2.52 -0.80
C9 1.53 -1.59 -1.40
C10 1.86 -3.04 -1.21
H11 -0.64 5.11 -0.61
H12 -2.36 4.73 -0.78
H13 -1.75 5.44 0.72
H14 -1.03 0.89 2.51
H15 -0.27 0.07 -0.34
H16 -0.43 -1.44 2.37
H17 0.27 -3.38 1.21
H18 -0.31 -2.80 -1.44
H19 2.01 -0.88 -0.73
H20 1.36 -1.22 -2.40
H21 2.55 -3.30 -0.42
H22 1.91 -3.67 -2.09

Bonds of each atom but hydrogen, with their lengths:
C1: C2 1.46, H11 1.09, H12 1.09, H13 1.09
C2: C1 1.46, C3 1.21
C3: C2 1.21, C4 1.42
C4: C3 1.42, C5 1.35, H14 1.08
C5: C4 1.35, C6 1.45, H15 1.08
C6: C5 1.45, C7 1.34, H16 1.08
C7: C6 1.34, C8 1.49, H17 1.09
C8: C7 1.49, C9 1.51, C10 1.50, H18 1.08
C9: C8 1.51, C10 1.50, H19 1.09, H20 1.08
C10: C8 1.50, C9 1.50, H21 1.08, H22 1.08

Double bonds: C4=C5, C6=C7
Triple bond: C2#C3

SMILES: CC#C/C=C/C=C\C1CC1